## Electron affinities of radicals, computed (gas phase, 298.15 K, from a machine-learned potential, ±0.02 eV)

radical: anion, electron affinity (eV)
[NH]C=CC=N: N=CC=C[NH-], 2.039
[NH]C=CC=NC(N)=O: [NH-]C=CC=NC(N)=O, 2.743
[NH]C(=O)N=CC=CN: [NH-]C(=O)N=CC=CN, 2.803
NCC=CC=NB([O])O: NCC=CC=NB([O-])O, 3.053
[O]B(O)N=CC=CCl: [O-]B(O)N=CC=CCl, 3.255
[NH]C(=O)C=CC=NF: [NH-]C(=O)C=CC=NF, 3.510
NCC=CC=NC([O])=O: NCC=CC=NC(=O)[O-], 3.652
[O]C(=O)C=CC=NBr: O=C([O-])C=CC=NBr, 4.036